# Computed enthalpies of homolysis of CS(=O)(=O)c1cccc2ccccc12 (gas phase, 298.15 K, ±2 kJ/mol)

bond,radicals formed,enthalpy of homolysis (kJ/mol)
C-S,[CH3] + O=[S](=O)c1cccc2ccccc12,301.8
C-S,C[S](=O)=O + [c]1cccc2ccccc12,343.2
C-H,[CH2]S(=O)(=O)c1cccc2ccccc12 + [H],436.7
C-H,CS(=O)(=O)c1[c]ccc2ccccc12 + [H],480.1
C-H,CS(=O)(=O)c1c[c]cc2ccccc12 + [H],474.5
C-H,CS(=O)(=O)c1cc[c]c2ccccc12 + [H],473.5
C-H,CS(=O)(=O)c1cccc2[c]cccc12 + [H],473.7
C-H,CS(=O)(=O)c1cccc2c[c]ccc12 + [H],473.2
C-H,CS(=O)(=O)c1cccc2cc[c]cc12 + [H],472.2
C-H,CS(=O)(=O)c1cccc2ccc[c]c12 + [H],471.7